Enthalpies of isomers, computed (isolated molecules, 298.15 K, ±1.1 kJ/mol):

C12H21NO4:

{"isomer": "CO[C@@H]1CCCC[C@H]2[C@@H](C(=O)O)OCC[C@H]2N1", "enthalpy_above_the_lowest_of_these_kj_per_mol": 0}
{"isomer": "CO[C@@H]1CCCC[C@@H]2[C@H](CCO[C@@H]2C(=O)O)N1", "enthalpy_above_the_lowest_of_these_kj_per_mol": 1}
{"isomer": "CO[C@@H]1CCCC[C@@H]2[C@@H](C(=O)O)OCC[C@H]2N1", "enthalpy_above_the_lowest_of_these_kj_per_mol": 2}
{"isomer": "CO[C@@H]1CCCC[C@@H]2[C@H](CCO[C@H]2C(=O)O)N1", "enthalpy_above_the_lowest_of_these_kj_per_mol": 18}

C12H16OS:

{"isomer": "C[S@@](=O)[C@@H]1CC[C@H]1Cc1ccccc1", "enthalpy_above_the_lowest_of_these_kj_per_mol": 0}
{"isomer": "C[S@@](=O)[C@H]1CC[C@@H]1Cc1ccccc1", "enthalpy_above_the_lowest_of_these_kj_per_mol": 0}
{"isomer": "C[S@@](=O)[C@@H]1CC[C@@H]1Cc1ccccc1", "enthalpy_above_the_lowest_of_these_kj_per_mol": 8}
{"isomer": "C[S@@](=O)[C@H]1CC[C@H]1Cc1ccccc1", "enthalpy_above_the_lowest_of_these_kj_per_mol": 12}

C7H10O2S:

{"isomer": "CC(=O)C1=C[C@@H]([S@](C)=O)C1", "enthalpy_above_the_lowest_of_these_kj_per_mol": 0}
{"isomer": "CC(=O)C1=C[C@@H]([S@@](C)=O)C1", "enthalpy_above_the_lowest_of_these_kj_per_mol": 0}

C5H11NO:

{"isomer": "CC[C@@H](O)/C=C\\N", "enthalpy_above_the_lowest_of_these_kj_per_mol": 0}
{"isomer": "CCC/C=N/CO", "enthalpy_above_the_lowest_of_these_kj_per_mol": 15}
{"isomer": "C=C[C@@H](N)CCO", "enthalpy_above_the_lowest_of_these_kj_per_mol": 26}
{"isomer": "C=CC[C@@H](N)CO", "enthalpy_above_the_lowest_of_these_kj_per_mol": 27}
{"isomer": "C[C@@H]1CCN(O)C1", "enthalpy_above_the_lowest_of_these_kj_per_mol": 109}

C3H6N2O2Si:

{"isomer": "O=[N+]([O-])/C=C/C=N/[SiH3]", "enthalpy_above_the_lowest_of_these_kj_per_mol": 0}
{"isomer": "O=[N+]([O-])/C=C\\C=N\\[SiH3]", "enthalpy_above_the_lowest_of_these_kj_per_mol": 5}
{"isomer": "O=[N+]([O-])/C=C\\C=N/[SiH3]", "enthalpy_above_the_lowest_of_these_kj_per_mol": 20}

C15H13F3N2O4:

{"isomer": "N[C@@]1(OC#Cc2cccc(OC(F)(F)F)c2)N[C@H]2OC[C@@H](C=O)[C@H]21", "enthalpy_above_the_lowest_of_these_kj_per_mol": 0}
{"isomer": "N[C@@]1(OC#Cc2cccc(OC(F)(F)F)c2)N[C@@H]2OC[C@@H](C=O)[C@@H]21", "enthalpy_above_the_lowest_of_these_kj_per_mol": 6}
{"isomer": "N[C@@]1(OC#Cc2cccc(OC(F)(F)F)c2)N[C@@H]2OC[C@@H](C=O)[C@H]21", "enthalpy_above_the_lowest_of_these_kj_per_mol": 158}
{"isomer": "N[C@@]1(OC#Cc2cccc(OC(F)(F)F)c2)N[C@H]2OC[C@@H](C=O)[C@@H]21", "enthalpy_above_the_lowest_of_these_kj_per_mol": 161}

C7H14BClN2O4:

{"isomer": "CN[C@@H]1O[C@H](N(B(O)O)C(C)=O)C[C@@H]1Cl", "enthalpy_above_the_lowest_of_these_kj_per_mol": 0}
{"isomer": "CN[C@@H]1O[C@@H](N(B(O)O)C(C)=O)C[C@@H]1Cl", "enthalpy_above_the_lowest_of_these_kj_per_mol": 5}
{"isomer": "CN[C@@H]1O[C@@H](N(B(O)O)C(C)=O)C[C@H]1Cl", "enthalpy_above_the_lowest_of_these_kj_per_mol": 6}
{"isomer": "CN[C@@H]1O[C@H](N(B(O)O)C(C)=O)C[C@H]1Cl", "enthalpy_above_the_lowest_of_these_kj_per_mol": 9}

C12H15F4N7:

{"isomer": "C[C@@](NN)(C1CC1)[C@@H](c1[nH]nc(C(F)(F)F)c1F)n1ccnn1", "enthalpy_above_the_lowest_of_these_kj_per_mol": 0}
{"isomer": "C[C@@](NN)(C1CC1)[C@H](c1[nH]nc(C(F)(F)F)c1F)n1ccnn1", "enthalpy_above_the_lowest_of_these_kj_per_mol": 11}